**Reaction enthalpies from bond strengths, calculated (gas phase, 298.15 K, bond dissociation enthalpies in kcal/mol, ±0.5 kcal/mol)**

O=[N+]([O-])c1ccnc(O)n1 + CCl -> CO + O=[N+]([O-])c1ccnc(Cl)n1: ΔH 17.7 kcal/mol
  broken: O-C in O=[N+]([O-])c1ccnc(O)n1 119.4, C-Cl in CCl 83.6
  formed: O-C in CO 91.8, C-Cl in O=[N+]([O-])c1ccnc(Cl)n1 93.5

C#CC(O)(O)CCN + ClCl -> C#CC(O)(O)CCl + NCCl: ΔH -21.2 kcal/mol
  broken: C-C in C#CC(O)(O)CCN 88.6, Cl-Cl in ClCl 57.8
  formed: C-Cl in C#CC(O)(O)CCl 85.7, C-Cl in NCCl 81.9